Bond strengths of O=[N+]([O-])c1cc(OC(SC2CCCCCC2)C2CCCC2)co1, computed (isolated molecules, 298.15 K, some bonds left out, ±0.8 kcal/mol)

bond: radicals formed, bond dissociation enthalpy (kcal/mol)
C-O: [O]c1coc([N+](=O)[O-])c1 + [CH](SC1CCCCCC1)C1CCCC1, 61.0
C-S: O=[N+]([O-])c1cc(OC([S])C2CCCC2)co1 + [CH]1CCCCCC1, 71.0
C-S: O=[N+]([O-])c1cc(O[CH]C2CCCC2)co1 + [S]C1CCCCCC1, 72.4
C-C: O=[N+]([O-])c1cc(O[CH]SC2CCCCCC2)co1 + [CH]1CCCC1, 81.9
C-H: O=[N+]([O-])c1cc(OC(S[C]2CCCCCC2)C2CCCC2)co1 + [H], 90.6
C-H: O=[N+]([O-])c1cc(O[C](SC2CCCCCC2)C2CCCC2)co1 + [H], 92.7
C-H: O=[N+]([O-])c1cc(OC(SC2CCCCCC2)[C]2CCCC2)co1 + [H], 93.1
C-H: O=[N+]([O-])c1cc(OC(SC2[CH]CCCCC2)C2CCCC2)co1 + [H], 94.8
C-H: O=[N+]([O-])c1cc(OC(SC2C[CH]CCCC2)C2CCCC2)co1 + [H], 95.2
C-H: O=[N+]([O-])c1cc(OC(SC2CCCCCC2)C2C[CH]CC2)co1 + [H], 96.3
C-H: O=[N+]([O-])c1cc(OC(SC2CC[CH]CCC2)C2CCCC2)co1 + [H], 96.4
C-H: O=[N+]([O-])c1cc(OC(SC2CCCCCC2)C2[CH]CCC2)co1 + [H], 97.6
C-O: O=[N+]([O-])c1c[c]co1 + [O]C(SC1CCCCCC1)C1CCCC1, 100.9
C-H: O=[N+]([O-])c1cc(OC(SC2CCCCCC2)C2CCCC2)[c]o1 + [H], 118.0
C-H: O=[N+]([O-])c1[c]c(OC(SC2CCCCCC2)C2CCCC2)co1 + [H], 123.0